**Geometry (computed, gas phase, Å, at the energy minimum)**

**OCCc1cc[nH]c1CO[C@H]1CCC[C@@H]2CCCN[C@H]21, C16H26N2O2**

Rotational constants (GHz): 0.478, 0.262, 0.217

46
C16H26N2O2
H -1.106 1.978 -3.221
C -1.265 -3.318 -1.501
C 0.974 1.482 -2.955
H 0.008 -3.460 2.681
C 1.297 2.521 -1.886
H 2.368 2.731 -1.863
C 0.584 2.587 1.933
H 1.567 0.580 -2.775
C 0.518 -3.645 1.734
H -2.281 1.100 0.667
H 0.756 -4.710 1.700
H -1.577 -3.517 -2.511
C -1.202 1.247 0.765
H -1.473 3.168 1.655
C -0.360 -3.306 0.570
H -2.509 -0.766 1.314
N -1.761 -2.253 -0.805
N -0.970 0.698 -1.594
H 0.762 3.333 2.707
H 2.310 -2.949 0.762
C -0.904 2.257 1.864
O 1.663 -1.501 2.101
C -1.214 -2.227 0.456
H 2.501 -3.277 2.488
H -1.260 1.862 2.816
H -1.280 -1.417 2.409
H -0.465 -0.143 -1.328
H 1.069 -1.062 1.480
H 0.572 4.020 0.322
H 0.794 3.463 -2.131
H -1.215 2.618 -0.854
H 1.242 1.851 -3.947
H 0.133 -4.897 -0.924
H -0.720 0.311 -3.624
H 2.152 3.314 0.627
C -1.473 -1.101 1.383
O -0.596 -0.009 1.076
C 1.085 3.086 0.582
H 1.361 1.136 -0.252
C -0.664 1.708 -0.581
H 1.138 1.689 2.217
C -0.506 1.115 -2.918
C -0.401 -3.995 -0.675
C 1.828 -2.858 1.741
C 0.825 2.058 -0.512
H -2.303 -1.502 -1.196

**OCCc1cc[nH]c1CO[C@H]1CCC[C@@H]2CCCN[C@@H]21, C16H26N2O2**

Rotational constants (GHz): 0.628, 0.195, 0.163

46
C16H26N2O2
H -2.626 -2.049 1.061
H 2.718 0.388 -3.422
C -2.568 2.375 0.823
C -3.760 -0.426 1.894
H -4.219 -0.512 -0.189
H 4.473 -2.318 0.769
C 2.369 -2.703 0.857
H 0.310 2.949 -1.027
H 0.201 1.299 0.864
H 1.059 -1.547 -0.040
H -0.920 3.783 0.813
H 2.451 -3.086 1.873
H 2.102 1.710 -1.280
H 3.497 -0.927 1.222
C -0.259 1.081 -0.108
C 2.002 0.738 -0.787
C 2.888 -0.263 -1.423
C 3.912 -1.325 -3.113
O 0.653 0.280 -0.867
H -1.546 -0.541 -0.635
H 2.378 -3.553 0.169
C 3.546 -1.784 0.548
C -0.598 2.389 -0.801
H -2.274 -1.733 2.765
H 2.280 0.862 0.264
C -1.521 3.235 0.087
C -4.000 0.260 0.555
H -4.612 -1.060 2.148
H -2.016 3.982 -0.534
N 3.115 -0.268 -2.777
O 1.126 -2.028 0.797
C -1.506 0.226 0.155
H 4.211 -1.496 -4.131
C 4.206 -2.009 -1.959
H 4.828 -2.885 -1.887
H -3.506 2.923 0.921
H -1.076 2.161 -1.756
H -3.647 0.313 2.690
N -1.378 -0.373 1.481
H -4.874 0.913 0.600
H -0.511 -0.897 1.519
H -2.222 2.143 1.831
C 3.560 -1.341 -0.881
C -2.490 -1.253 1.811
C -2.791 1.064 0.076
H -2.964 1.303 -0.977

**COC(=O)C[SiH2][S@](C)=O, C4H10O3SSi**

Rotational constants (GHz): 1.744, 0.886, 0.753

19
C4H10O3SSi
O 1.833 -1.071 0.588
C 2.825 -0.734 -0.390
H -0.730 -2.291 1.230
H 2.780 -1.422 -1.230
H 3.776 -0.812 0.123
Si -1.939 -0.197 0.863
H -0.868 2.838 -1.594
O 0.346 1.683 0.835
H -0.790 1.052 -1.723
H -2.724 -0.652 -0.297
S -1.120 1.842 0.524
H 2.655 0.282 -0.736
O 0.287 -0.897 -1.029
H -2.805 -0.116 2.054
C -1.304 1.896 -1.272
H -0.006 -0.999 2.195
C -0.431 -1.240 1.224
C 0.584 -1.042 0.136
H -2.369 1.880 -1.502

**C[P@]([C@H](NC(=O)c1ccnnc1)C(C)(C)C)n1cncn1, C13H19N6OP**

Rotational constants (GHz): 0.416, 0.211, 0.170

40
C13H19N6OP
C 2.534 2.826 -0.491
H 2.996 3.070 -1.432
H -1.054 0.976 2.367
H 2.686 -1.961 -2.826
C -2.365 -0.580 1.593
N 2.984 3.139 0.705
C -1.758 -0.770 0.234
O -2.377 -1.338 -0.652
P 0.477 1.488 -1.776
H 2.013 -0.954 0.740
C 1.937 -1.177 -2.714
C -1.154 2.225 -1.425
N 1.048 1.988 0.903
H 0.357 -2.740 -0.077
H 0.025 -2.902 -1.801
H 3.195 -1.705 -0.327
H 2.895 0.025 -0.440
H -3.907 -2.019 1.232
C -3.481 -1.317 1.933
H -1.446 2.111 -0.384
H 1.171 -1.333 -3.475
H -1.892 1.736 -2.062
H -1.121 3.282 -1.681
C -4.016 -1.109 3.200
C 0.147 -0.254 -1.208
C 2.419 -0.941 -0.272
H 2.419 -0.220 -2.912
H -4.882 -1.659 3.541
N -3.523 -0.239 4.079
C 2.040 2.600 1.520
N -2.462 0.493 3.746
H 2.082 2.661 2.594
C 0.794 -2.649 -1.070
H -0.091 0.279 0.813
C 1.338 -1.239 -1.310
H -0.606 -0.592 -1.929
H 1.604 -3.374 -1.153
C -1.901 0.326 2.550
N 1.375 2.137 -0.419
N -0.501 -0.290 0.085